**Bond dissociation enthalpies, calculated (gas phase, 298.15 K, ±0.6 kcal/mol)**

CC(C)(C)c1cc(C=O)cc([N+](=O)[O-])c1:

bond: radicals formed; bond dissociation enthalpy (kcal/mol)
- C-N: CC(C)(C)c1c[c]cc(C=O)c1 + O=[N+][O-]; 73.1
- C-C: [CH3] + C[C](C)c1cc(C=O)cc([N+](=O)[O-])c1; 76.1
- C-H: CC(C)(C)c1cc([C]=O)cc([N+](=O)[O-])c1 + [H]; 91.6
- C-C: CC(C)(C)c1c[c]cc([N+](=O)[O-])c1 + [CH]=O; 98.7
- C-C: C[C](C)C + O=Cc1c[c]cc([N+](=O)[O-])c1; 100.7
- C-H: [CH2]C(C)(C)c1cc(C=O)cc([N+](=O)[O-])c1 + [H]; 102.4
- C-H: CC(C)(C)c1[c]c(C=O)cc([N+](=O)[O-])c1 + [H]; 113.3
- C-H: CC(C)(C)c1[c]c([N+](=O)[O-])cc(C=O)c1 + [H]; 114.3
- C-H: CC(C)(C)c1cc(C=O)[c]c([N+](=O)[O-])c1 + [H]; 116.6

CC(C)(C)c1cc(Cl)cc(C=O)c1:

- C-C: [CH3] + C[C](C)c1cc(Cl)cc(C=O)c1; 75.9
- C-H: CC(C)(C)c1cc(Cl)cc([C]=O)c1 + [H]; 91.2
- C-Cl: CC(C)(C)c1c[c]cc(C=O)c1 + [Cl]; 96.6
- C-C: CC(C)(C)c1c[c]cc(Cl)c1 + [CH]=O; 98.8
- C-C: C[C](C)C + O=Cc1c[c]cc(Cl)c1; 99.6
- C-H: [CH2]C(C)(C)c1cc(Cl)cc(C=O)c1 + [H]; 102.3
- C-H: CC(C)(C)c1[c]c(C=O)cc(Cl)c1 + [H]; 113.0
- C-H: CC(C)(C)c1[c]c(Cl)cc(C=O)c1 + [H]; 113.2
- C-H: CC(C)(C)c1cc(Cl)[c]c(C=O)c1 + [H]; 115.5

CC(C)(C)c1cc(Cl)cc(Cc2ccccc2)c1:

- C-C: [CH3] + C[C](C)c1cc(Cl)cc(Cc2ccccc2)c1; 76.2
- C-H: CC(C)(C)c1cc(Cl)cc([CH]c2ccccc2)c1 + [H]; 83.2
- C-C: [CH2]c1cc(Cl)cc(C(C)(C)C)c1 + [c]1ccccc1; 90.9
- C-C: CC(C)(C)c1c[c]cc(Cl)c1 + [CH2]c1ccccc1; 91.0
- C-Cl: CC(C)(C)c1c[c]cc(Cc2ccccc2)c1 + [Cl]; 96.9
- C-C: C[C](C)C + Clc1c[c]cc(Cc2ccccc2)c1; 99.0
- C-H: [CH2]C(C)(C)c1cc(Cl)cc(Cc2ccccc2)c1 + [H]; 102.3
- C-H: CC(C)(C)c1[c]c(Cc2ccccc2)cc(Cl)c1 + [H]; 112.1
- C-H: CC(C)(C)c1cc(Cl)cc(Cc2c[c]ccc2)c1 + [H]; 112.5
- C-H: CC(C)(C)c1cc(Cl)cc(Cc2[c]cccc2)c1 + [H]; 112.6
- C-H: CC(C)(C)c1cc(Cl)cc(Cc2cc[c]cc2)c1 + [H]; 112.9
- C-H: CC(C)(C)c1[c]c(Cl)cc(Cc2ccccc2)c1 + [H]; 113.3
- C-H: CC(C)(C)c1cc(Cl)[c]c(Cc2ccccc2)c1 + [H]; 114.5

CC(C)(C)c1cc(F)cc(S)c1:

- C-C: [CH3] + C[C](C)c1cc(F)cc(S)c1; 75.9
- S-H: CC(C)(C)c1cc(F)cc([S])c1 + [H]; 80.7
- C-S: CC(C)(C)c1c[c]cc(F)c1 + [SH]; 87.6
- C-C: C[C](C)C + Fc1c[c]cc(S)c1; 99.0
- C-H: [CH2]C(C)(C)c1cc(F)cc(S)c1 + [H]; 102.1
- C-H: CC(C)(C)c1[c]c(S)cc(F)c1 + [H]; 112.5
- C-H: CC(C)(C)c1[c]c(F)cc(S)c1 + [H]; 114.6
- C-H: CC(C)(C)c1cc(F)[c]c(S)c1 + [H]; 115.7
- C-F: CC(C)(C)c1c[c]cc(S)c1 + [F]; 126.2

CC(C)(C)c1cc(N)cc(C#N)c1:

- C-C: [CH3] + C[C](C)c1cc(N)cc(C#N)c1; 76.0
- N-H: CC(C)(C)c1cc([NH])cc(C#N)c1 + [H]; 92.7
- C-C: C[C](C)C + N#Cc1c[c]cc(N)c1; 99.3
- C-H: [CH2]C(C)(C)c1cc(N)cc(C#N)c1 + [H]; 102.0
- C-N: CC(C)(C)c1c[c]cc(C#N)c1 + [NH2]; 104.9
- C-H: CC(C)(C)c1[c]c(N)cc(C#N)c1 + [H]; 112.2
- C-H: CC(C)(C)c1[c]c(C#N)cc(N)c1 + [H]; 114.1
- C-H: CC(C)(C)c1cc(N)[c]c(C#N)c1 + [H]; 115.3
- C-C: CC(C)(C)c1c[c]cc(N)c1 + [C]#N; 134.3

CC(C)(C)c1cc(N)cc(S(C)(=O)=O)c1:

- C-S: CC(C)(C)c1cc(N)cc([S](=O)=O)c1 + [CH3]; 71.5
- C-C: [CH3] + C[C](C)c1cc(N)cc(S(C)(=O)=O)c1; 76.1
- C-S: CC(C)(C)c1c[c]cc(N)c1 + C[S](=O)=O; 84.1
- N-H: CC(C)(C)c1cc([NH])cc(S(C)(=O)=O)c1 + [H]; 92.3
- C-C: C[C](C)C + CS(=O)(=O)c1c[c]cc(N)c1; 99.2
- C-H: [CH2]C(C)(C)c1cc(N)cc(S(C)(=O)=O)c1 + [H]; 102.4
- C-H: [CH2]S(=O)(=O)c1cc(N)cc(C(C)(C)C)c1 + [H]; 104.3
- C-N: CC(C)(C)c1c[c]cc(S(C)(=O)=O)c1 + [NH2]; 105.0
- C-H: CC(C)(C)c1[c]c(N)cc(S(C)(=O)=O)c1 + [H]; 112.1
- C-H: CC(C)(C)c1[c]c(S(C)(=O)=O)cc(N)c1 + [H]; 114.1
- C-H: CC(C)(C)c1cc(N)[c]c(S(C)(=O)=O)c1 + [H]; 115.4

CC(C)(C)c1cc(S)cc(S(C)(=O)=O)c1:

- C-S: CC(C)(C)c1cc(S)cc([S](=O)=O)c1 + [CH3]; 71.8
- C-C: [CH3] + C[C](C)c1cc(S)cc(S(C)(=O)=O)c1; 75.9
- S-H: CC(C)(C)c1cc([S])cc(S(C)(=O)=O)c1 + [H]; 81.4
- C-S: CC(C)(C)c1c[c]cc(S)c1 + C[S](=O)=O; 83.1
- C-S: CC(C)(C)c1c[c]cc(S(C)(=O)=O)c1 + [SH]; 87.8
- C-C: C[C](C)C + CS(=O)(=O)c1c[c]cc(S)c1; 99.9
- C-H: [CH2]C(C)(C)c1cc(S)cc(S(C)(=O)=O)c1 + [H]; 102.4
- C-H: [CH2]S(=O)(=O)c1cc(S)cc(C(C)(C)C)c1 + [H]; 104.3
- C-H: CC(C)(C)c1[c]c(S)cc(S(C)(=O)=O)c1 + [H]; 111.9
- C-H: CC(C)(C)c1[c]c(S(C)(=O)=O)cc(S)c1 + [H]; 113.7
- C-H: CC(C)(C)c1cc(S)[c]c(S(C)(=O)=O)c1 + [H]; 114.9

CC(C)c1cc(Br)cc(N(C)C)c1:

- C-N: C[N]c1cc(Br)cc(C(C)C)c1 + [CH3]; 70.4
- C-C: [CH3] + C[CH]c1cc(Br)cc(N(C)C)c1; 77.1
- C-Br: CC(C)c1c[c]cc(N(C)C)c1 + [Br]; 82.5
- C-H: C[C](C)c1cc(Br)cc(N(C)C)c1 + [H]; 87.3
- C-H: [CH2]N(C)c1cc(Br)cc(C(C)C)c1 + [H]; 90.4
- C-N: CC(C)c1c[c]cc(Br)c1 + C[N]C; 95.0
- C-C: C[CH]C + CN(C)c1c[c]cc(Br)c1; 100.7
- C-H: [CH2]C(C)c1cc(Br)cc(N(C)C)c1 + [H]; 101.6
- C-H: CC(C)c1[c]c(N(C)C)cc(Br)c1 + [H]; 111.3
- C-H: CC(C)c1cc(Br)[c]c(N(C)C)c1 + [H]; 112.8
- C-H: CC(C)c1[c]c(Br)cc(N(C)C)c1 + [H]; 114.4